Enthalpies of homolysis, computed (isolated molecules, 298.15 K, ±0.02 eV)

COCOCC(=O)OC:

bond	radicals formed	enthalpy of homolysis (eV)
C-O	methyl radical ([CH3]) + COC(=O)COC[O]	3.571
C-O	methoxy radical (C[O]) + [CH2]OCC(=O)OC	3.908
C-O	[CH2]OC + COC(=O)C[O]	3.930
C-O	COC[O] + [CH2]C(=O)OC	3.427
C-C	[CH2]OCOC + CO[C]=O	3.853
C-O	COCOC[C]=O + methoxy radical (C[O])	4.318
C-O	COCOCC([O])=O + methyl radical ([CH3])	3.846
C-H	[CH2]OCOCC(=O)OC + hydrogen atom ([H])	4.276
C-H	CO[CH]OCC(=O)OC + hydrogen atom ([H])	4.242
C-H	COCO[CH]C(=O)OC + hydrogen atom ([H])	3.868
C-H	[CH2]OC(=O)COCOC + hydrogen atom ([H])	4.330

COCOCC(N)=O:

bond	radicals formed	enthalpy of homolysis (eV)
C-O	methyl radical ([CH3]) + NC(=O)COC[O]	3.631
C-O	methoxy radical (C[O]) + [CH2]OCC(N)=O	3.871
C-O	[CH2]OC + NC(=O)C[O]	3.831
C-O	COC[O] + [CH2]C(N)=O	3.566
C-C	[CH2]OCOC + N[C]=O	3.696
C-N	COCOC[C]=O + amino radical ([NH2])	4.364
C-H	[CH2]OCOCC(N)=O + hydrogen atom ([H])	4.250
C-H	CO[CH]OCC(N)=O + hydrogen atom ([H])	4.244
C-H	COCO[CH]C(N)=O + hydrogen atom ([H])	3.896
N-H	COCOCC([NH])=O + hydrogen atom ([H])	4.986

COCOCC1CC1:

bond	radicals formed	enthalpy of homolysis (eV)
C-O	methyl radical ([CH3]) + [O]COCC1CC1	3.605
C-O	methoxy radical (C[O]) + [CH2]OCC1CC1	3.850
C-O	[CH2]OC + [O]CC1CC1	3.830
C-O	COC[O] + [CH2]C1CC1	3.581
C-C	[CH2]OCOC + [CH]1CC1	4.182
C-H	[CH2]OCOCC1CC1 + hydrogen atom ([H])	4.200
C-H	CO[CH]OCC1CC1 + hydrogen atom ([H])	4.212
C-H	COCO[CH]C1CC1 + hydrogen atom ([H])	4.082
C-H	COCOC[C]1CC1 + hydrogen atom ([H])	4.668
C-H	COCOCC1[CH]C1 + hydrogen atom ([H])	4.731

COCOCC1CO1:

bond	radicals formed	enthalpy of homolysis (eV)
C-O	methyl radical ([CH3]) + [O]COCC1CO1	3.572
C-O	methoxy radical (C[O]) + [CH2]OCC1CO1	3.853
C-O	[CH2]OC + [O]CC1CO1	3.870
C-O	COC[O] + [CH2]C1CO1	3.556
C-C	[CH2]OCOC + [CH]1CO1	4.028
C-H	[CH2]OCOCC1CO1 + hydrogen atom ([H])	4.216
C-H	CO[CH]OCC1CO1 + hydrogen atom ([H])	4.231
C-H	COCO[CH]C1CO1 + hydrogen atom ([H])	4.057
C-H	COCOC[C]1CO1 + hydrogen atom ([H])	4.448
C-H	COCOCC1[CH]O1 + hydrogen atom ([H])	4.490